## Enthalpies of isomers of C11H11Cl (calculated, gas phase, 298.15 K, ±0.9 kJ/mol)

{"isomer": "Cl[C@H]1[C@H]2[C@@H](Cc3ccccc3)[C@@H]12", "relative_enthalpy_kj_per_mol": 3.1}
{"isomer": "Cl[C@@H]1[C@H]2[C@H](Cc3ccccc3)[C@@H]12", "relative_enthalpy_kj_per_mol": 0.0}